Electron affinities of radicals (computed, isolated molecules, 298.15 K, ±0.5 kcal/mol)

radical,anion,electron affinity (kcal/mol)
C[Si](C)(C)C([O])CC1CCC1,C[Si](C)(C)C([O-])CC1CCC1,39.1
C[Si](C)(C)C([O])CC1CO1,C[Si](C)(C)C([O-])CC1CO1,41.4
C[Si](C)(C)C([O])CCc1ccccc1,C[Si](C)(C)C([O-])CCc1ccccc1,43.7
CS(=O)[CH]C(O)[Si](C)(C)C,CS(=O)[CH-]C(O)[Si](C)(C)C,45.4
CSCC[O],CSCC[O-],48.8
[CH2]S(=O)CC(O)[Si](C)(C)C,[CH2-]S(=O)CC(O)[Si](C)(C)C,49.8
CS(=O)CC([O])[Si](C)(C)C,CS(=O)CC([O-])[Si](C)(C)C,52.6
CSCC(O)[CH]C(=O)O,CSCC(O)[CH-]C(=O)O,54.2
CSCC([O])c1ccco1,CSCC([O-])c1ccco1,58.9
CSCC(O)CC([O])=O,CSCC(O)CC(=O)[O-],90.7